# Conformers of CP(C)/C(=N/CCc1ccccc1)c1nnn[nH]1 (calculated, gas phase, atoms numbered as in the SMILES, hydrogens last, ±0.4 kJ/mol)

conformer: shape, energy above the lowest (kJ/mol)
1: C1-P2-C4-N5 -127°; C4-N5-C6-C7 107°; N5-C6-C7-C8 -68°; C6-C7-C8-C9 86°; P2-C4-C14-N15 -102°, 0.00
2: C1-P2-C4-N5 18°; C4-N5-C6-C7 -99°; N5-C6-C7-C8 67°; C6-C7-C8-C9 82°; P2-C4-C14-N15 123°, 1.20
3: C1-P2-C4-N5 86°; C4-N5-C6-C7 112°; N5-C6-C7-C8 -72°; C6-C7-C8-C9 -86°; P2-C4-C14-N15 -81°, 10.36
4: C1-P2-C4-N5 107°; C4-N5-C6-C7 95°; N5-C6-C7-C8 180°; C6-C7-C8-C9 80°; P2-C4-C14-N15 147°, 14.13